**Calculated enthalpies of isomers (isolated molecules, 298.15 K, machine-learned potential, ±0.6 kcal/mol)**

C12H24NOP

isomer	ΔH relative to the lowest isomer listed (kcal/mol)
CP(C)[C@H]1CCN[C@]2(CCO)CCC[C@H]12	0.0
C[C@H]1CCN(P(C)C)[C@@H]2CCOCC[C@H]12	4.0
C=C[C@@]1(CO)CC[C@@H](N(C)P(C)C)CC1	11.7

C6H9N5O3

isomer	ΔH relative to the lowest isomer listed (kcal/mol)
C[C@H](O)[C@@H](C(N)=O)n1nnnc1C=O	0.0
CN(C)C(=O)COC(=O)c1nn[nH]n1	5.2
CC(=O)CCC(=O)N(N)c1nnno1	35.3
CCO[C@H](N)c1cnc([N+](=O)[O-])nn1	80.6